Calculated electron affinities of radicals (gas phase, 298.15 K, machine-learned potential, ±3 kJ/mol)

| radical | anion | electron affinity (kJ/mol) |
| --- | --- | --- |
| [CH2]C(=O)NC1CCC(c2ccc(C#N)cc2)C1 | [CH2-]C(=O)NC1CCC(c2ccc(C#N)cc2)C1 | 193.6 |
| CC(=O)[N]C1CCC(c2ccc(C#N)cc2)C1 | CC(=O)[N-]C1CCC(c2ccc(C#N)cc2)C1 | 299.0 |